Reaction enthalpies from bond strengths, calculated (isolated molecules, 298.15 K, bond dissociation enthalpies in kcal/mol, ±0.6 kcal/mol):

CC(C)CNS(=O)(=O)c1ccccc1 + chlorine (ClCl) → CC(Cl)CNS(=O)(=O)c1ccccc1 + chloromethane (CCl): ΔH -23.1 kcal/mol
  broken: C-C in CC(C)CNS(=O)(=O)c1ccccc1 89.0, Cl-Cl in chlorine (ClCl) 57.8
  formed: C-Cl in CC(Cl)CNS(=O)(=O)c1ccccc1 86.3, C-Cl in chloromethane (CCl) 83.6